Calculated bonds broken and formed (gas phase, 298.15 K, bond dissociation enthalpies in kJ/mol, machine-learned potential, ±2 kJ/mol):

CN(C)c1ccc(CN)nn1 + F → CN(C)c1ccc(F)nn1 + CN: ΔH 52.8 kJ/mol
  broken: C-C in CN(C)c1ccc(CN)nn1 394.7, F-H in F 570.3
  formed: C-F in CN(C)c1ccc(F)nn1 524.4, C-H in CN 387.8